Conformers, calculated (isolated molecules, atoms numbered as in the SMILES, hydrogens last, ±0.1 kcal/mol)

CC(C)C1=CCC[C@@H]1C1CC1

| conformer | shape | ΔE (kcal/mol) |
| --- | --- | --- |
| 1 | C1-C2-C4-C5 15°; C7-C8-C9-C10 149° | 0.00 |
| 2 | C1-C2-C4-C5 10°; C7-C8-C9-C10 -48° | 0.88 |
| 3 | C1-C2-C4-C5 103°; C7-C8-C9-C10 76° | 1.52 |
| 4 | C1-C2-C4-C5 28°; C7-C8-C9-C10 -67° | 2.00 |
| 5 | C1-C2-C4-C5 93°; C7-C8-C9-C10 31° | 2.35 |

CC(C)[C@@H](C=O)/C=C/[C@H]1CO1

| conformer | shape | ΔE (kcal/mol) |
| --- | --- | --- |
| 1 | C1-C2-C4-C5 -179°; C2-C4-C5-O6 -121°; C2-C4-C7-C8 127°; C7-C8-C9-C10 -70° | 0.00 |
| 2 | C1-C2-C4-C5 -68°; C2-C4-C5-O6 126°; C2-C4-C7-C8 111°; C7-C8-C9-C10 -63° | 0.37 |
| 3 | C1-C2-C4-C5 -174°; C2-C4-C5-O6 21°; C2-C4-C7-C8 130°; C7-C8-C9-C10 38° | 1.60 |
| 4 | C1-C2-C4-C5 63°; C2-C4-C5-O6 109°; C2-C4-C7-C8 105°; C7-C8-C9-C10 -65° | 1.84 |
| 5 | C1-C2-C4-C5 -69°; C2-C4-C5-O6 118°; C2-C4-C7-C8 106°; C7-C8-C9-C10 83° | 2.84 |

CC(C)[C@@H](C=O)/C=C\[C@@H]1CO1

| conformer | shape | ΔE (kcal/mol) |
| --- | --- | --- |
| 1 | C1-C2-C4-C5 64°; C2-C4-C5-O6 19°; C2-C4-C7-C8 142°; C7-C8-C9-C10 98° | 0.00 |
| 2 | C1-C2-C4-C5 179°; C2-C4-C5-O6 -123°; C2-C4-C7-C8 153°; C7-C8-C9-C10 -141° | 0.01 |
| 3 | C1-C2-C4-C5 -68°; C2-C4-C5-O6 122°; C2-C4-C7-C8 94°; C7-C8-C9-C10 88° | 0.14 |
| 4 | C1-C2-C4-C5 63°; C2-C4-C5-O6 16°; C2-C4-C7-C8 -70°; C7-C8-C9-C10 -151° | 0.93 |

N#Cc1ccc(/C=C/[C@@H]2C[C@@H]2[N+](=O)[O-])cc1

| conformer | shape | ΔE (kcal/mol) |
| --- | --- | --- |
| 1 | C5-C6-C7-C8 161°; C7-C8-C9-C10 -16°; C10-C11-N12-O13 -8° | 0.00 |
| 2 | C5-C6-C7-C8 15°; C7-C8-C9-C10 -9°; C10-C11-N12-O13 -6° | 0.06 |

N#Cc1ccc(/C=C/[C@@H]2C[C@H]2[N+](=O)[O-])cc1

| conformer | shape | ΔE (kcal/mol) |
| --- | --- | --- |
| 1 | C5-C6-C7-C8 163°; C7-C8-C9-C10 -22°; C10-C11-N12-O13 -148° | 0.00 |
| 2 | C5-C6-C7-C8 19°; C7-C8-C9-C10 98°; C10-C11-N12-O13 -148° | 0.53 |

N#Cc1ccc(/C=C\[C@@H]2C[C@@H]2[N+](=O)[O-])cc1

| conformer | shape | ΔE (kcal/mol) |
| --- | --- | --- |
| 1 | C5-C6-C7-C8 143°; C7-C8-C9-C10 -174°; C10-C11-N12-O13 -16° | 0.00 |
| 2 | C5-C6-C7-C8 -37°; C7-C8-C9-C10 -50°; C10-C11-N12-O13 -17° | 1.81 |
| 3 | C5-C6-C7-C8 -109°; C7-C8-C9-C10 158°; C10-C11-N12-O13 166° | 2.36 |